Tautomeric equilibria, computed (isolated molecules, 298.15 K, from a machine-learned potential, ±2 kJ/mol):

tautomer A: tautomer B, ΔH (A to B) (kJ/mol), ΔG (A to B) (kJ/mol)
- C#CCC=NC(C=C)N(C)C: C#CC=CNC(C=C)N(C)C, -21.8, -20.1
- C#CCC=NC(C=C)NC(C)=O: C#CC=CNC(C=C)NC(C)=O, -15.8, -14.8
- C#CC=CNC(C=C)NC(=C)O: C#CC=CNC(C=C)NC(C)=O, -107.1, -110.4
- C#CCC=NC(C=C)N=C(C)O: C#CC=CNC(C=C)NC(C)=O, -61.1, -63.8
- C#CCC=NC(C=C)NC(=C)O: C#CC=CNC(C=C)NC(C)=O, -118.8, -120.3